## Conformers (calculated, isolated molecules, atoms numbered as in the SMILES, hydrogens last, ±0.004 eV)

### COc1ccc(C[C@H](O)[C@@H](O)[S@@](C)=O)cc1

{"conformer": "1", "shape": "C1-O2-C3-C4 0°; C5-C6-C7-C8 -69°; C6-C7-C8-O9 77°; C7-C8-O9-H25 -170°; C7-C8-C10-O11 175°; hydrogen bond O9-H···O11 2.25 Å; hydrogen bond O11-H···O14 1.90 Å", "delta_e_ev": 0.000}
{"conformer": "2", "shape": "C1-O2-C3-C4 179°; C5-C6-C7-C8 79°; C6-C7-C8-O9 -66°; C7-C8-O9-H25 177°; C7-C8-C10-O11 73°; hydrogen bond O9-H···O14 1.92 Å; hydrogen bond O11-H···O9 2.06 Å", "delta_e_ev": 0.004}
{"conformer": "3", "shape": "C1-O2-C3-C4 1°; C5-C6-C7-C8 -75°; C6-C7-C8-O9 64°; C7-C8-O9-H25 174°; C7-C8-C10-O11 79°; hydrogen bond O9-H···O14 1.91 Å; hydrogen bond O11-H···O9 2.07 Å", "delta_e_ev": 0.031}
{"conformer": "4", "shape": "C1-O2-C3-C4 0°; C5-C6-C7-C8 -81°; C6-C7-C8-O9 -62°; C7-C8-O9-H25 49°; C7-C8-C10-O11 -64°; hydrogen bond O11-H···O14 1.86 Å", "delta_e_ev": 0.050}
{"conformer": "5", "shape": "C1-O2-C3-C4 -1°; C5-C6-C7-C8 -84°; C6-C7-C8-O9 -59°; C7-C8-O9-H25 51°; C7-C8-C10-O11 -54°; hydrogen bond O11-H···O14 1.92 Å", "delta_e_ev": 0.066}

### COc1ccc(C[C@H](O)[C@@H](O)S)cc1

{"conformer": "1", "shape": "C1-O2-C3-C4 -180°; C5-C6-C7-C8 79°; C6-C7-C8-O9 -177°; C7-C8-O9-H23 177°; C7-C8-C10-O11 65°; hydrogen bond O11-H···O9 2.24 Å", "delta_e_ev": 0.000}
{"conformer": "2", "shape": "C1-O2-C3-C4 -179°; C5-C6-C7-C8 -98°; C6-C7-C8-O9 -178°; C7-C8-O9-H23 176°; C7-C8-C10-O11 65°; hydrogen bond O11-H···O9 2.24 Å", "delta_e_ev": 0.004}
{"conformer": "3", "shape": "C1-O2-C3-C4 -179°; C5-C6-C7-C8 -79°; C6-C7-C8-O9 -59°; C7-C8-O9-H23 48°; C7-C8-C10-O11 62°", "delta_e_ev": 0.011}
{"conformer": "4", "shape": "C1-O2-C3-C4 2°; C5-C6-C7-C8 -74°; C6-C7-C8-O9 69°; C7-C8-O9-H23 -163°; C7-C8-C10-O11 169°; hydrogen bond O9-H···O11 2.14 Å", "delta_e_ev": 0.035}
{"conformer": "5", "shape": "C1-O2-C3-C4 179°; C5-C6-C7-C8 76°; C6-C7-C8-O9 -70°; C7-C8-O9-H23 -173°; C7-C8-C10-O11 170°", "delta_e_ev": 0.056}

### COc1ccc(C[C@H](O)[C@@H](O)SC)cc1

{"conformer": "1", "shape": "C1-O2-C3-C4 179°; C5-C6-C7-C8 78°; C6-C7-C8-O9 -179°; C7-C8-O9-H24 177°; C7-C8-C10-O11 64°; hydrogen bond O11-H···O9 2.25 Å", "delta_e_ev": 0.000}
{"conformer": "2", "shape": "C1-O2-C3-C4 0°; C5-C6-C7-C8 -106°; C6-C7-C8-O9 -174°; C7-C8-O9-H24 -73°; C7-C8-C10-O11 -74°", "delta_e_ev": 0.055}
{"conformer": "3", "shape": "C1-O2-C3-C4 1°; C5-C6-C7-C8 66°; C6-C7-C8-O9 -147°; C7-C8-O9-H24 -172°; C7-C8-C10-O11 177°; hydrogen bond O9-H···O11 2.18 Å", "delta_e_ev": 0.081}
{"conformer": "4", "shape": "C1-O2-C3-C4 179°; C5-C6-C7-C8 -104°; C6-C7-C8-O9 -73°; C7-C8-O9-H24 -173°; C7-C8-C10-O11 173°; hydrogen bond O9-H···O11 2.17 Å", "delta_e_ev": 0.088}
{"conformer": "5", "shape": "C1-O2-C3-C4 -1°; C5-C6-C7-C8 77°; C6-C7-C8-O9 -68°; C7-C8-O9-H24 -164°; C7-C8-C10-O11 166°; hydrogen bond O9-H···O11 2.13 Å", "delta_e_ev": 0.090}

### COc1ccc(C[C@H](O)[C@H](O)[N+](=O)[O-])cc1

{"conformer": "1", "shape": "C1-O2-C3-C4 180°; C5-C6-C7-C8 70°; C6-C7-C8-O9 -169°; C7-C8-O9-H25 -65°; C7-C8-C10-O11 173°; hydrogen bond O9-H···O13 2.13 Å; hydrogen bond O11-H···O9 2.13 Å", "delta_e_ev": 0.000}
{"conformer": "2", "shape": "C1-O2-C3-C4 -179°; C5-C6-C7-C8 -78°; C6-C7-C8-O9 -61°; C7-C8-O9-H25 51°; C7-C8-C10-O11 178°", "delta_e_ev": 0.062}
{"conformer": "3", "shape": "C1-O2-C3-C4 -1°; C5-C6-C7-C8 -83°; C6-C7-C8-O9 -62°; C7-C8-O9-H25 54°; C7-C8-C10-O11 176°", "delta_e_ev": 0.069}
{"conformer": "4", "shape": "C1-O2-C3-C4 1°; C5-C6-C7-C8 105°; C6-C7-C8-O9 67°; C7-C8-O9-H25 -179°; C7-C8-C10-O11 -54°; hydrogen bond O9-H···O14 2.01 Å", "delta_e_ev": 0.071}
{"conformer": "5", "shape": "C1-O2-C3-C4 -180°; C5-C6-C7-C8 -105°; C6-C7-C8-O9 -177°; C7-C8-O9-H25 175°; C7-C8-C10-O11 -172°; hydrogen bond O11-H···O14 1.91 Å", "delta_e_ev": 0.083}